## Conformers, calculated (gas phase, atoms numbered as in the SMILES, hydrogens last, ±0.1 kcal/mol)

### C=CC[C@@H](NCl)C(=O)O

conformer: shape | energy above the lowest (kcal/mol)
- 1: C1-C2-C3-C4 113°; C2-C3-C4-N5 -61°; C3-C4-N5-Cl6 -173°; C3-C4-C7-O8 -94°; C4-C7-O9-H17 -177° | 0.00
- 2: C1-C2-C3-C4 117°; C2-C3-C4-N5 179°; C3-C4-N5-Cl6 -176°; C3-C4-C7-O8 -75°; C4-C7-O9-H17 -177° | 0.19
- 3: C1-C2-C3-C4 120°; C2-C3-C4-N5 67°; C3-C4-N5-Cl6 -171°; C3-C4-C7-O8 -91°; C4-C7-O9-H17 -177° | 0.25
- 4: C1-C2-C3-C4 -113°; C2-C3-C4-N5 66°; C3-C4-N5-Cl6 -159°; C3-C4-C7-O8 77°; C4-C7-O9-H17 -4° | 0.50
- 5: C1-C2-C3-C4 -114°; C2-C3-C4-N5 -61°; C3-C4-N5-Cl6 -166°; C3-C4-C7-O8 -103°; C4-C7-O9-H17 -178° | 0.53

### C=CC[C@@H](NN)C(=O)O

- 1: C1-C2-C3-C4 -117°; C2-C3-C4-N5 172°; C3-C4-N5-N6 178°; C4-N5-N6-H17 153°; C3-C4-C7-O8 -90° | 0.00
- 2: C1-C2-C3-C4 113°; C2-C3-C4-N5 -64°; C3-C4-N5-N6 -178°; C4-N5-N6-H17 151°; C3-C4-C7-O8 72° | 0.38
- 3: C1-C2-C3-C4 -111°; C2-C3-C4-N5 65°; C3-C4-N5-N6 -89°; C4-N5-N6-H17 -80°; C3-C4-C7-O8 40° | 1.42
- 4: C1-C2-C3-C4 122°; C2-C3-C4-N5 67°; C3-C4-N5-N6 -169°; C4-N5-N6-H17 87°; C3-C4-C7-O8 -28° | 2.31
- 5: C1-C2-C3-C4 124°; C2-C3-C4-N5 -53°; C3-C4-N5-N6 -51°; C4-N5-N6-H17 82°; C3-C4-C7-O8 78° | 2.64

### C=CC[C@@H](NOC(F)(F)F)C(=O)O

- 1: C1-C2-C3-C4 119°; C2-C3-C4-N5 180°; C3-C4-N5-O6 -180°; C4-N5-O6-C7 119°; N5-O6-C7-F8 62° | 0.00
- 2: C1-C2-C3-C4 106°; C2-C3-C4-N5 -58°; C3-C4-N5-O6 -51°; C4-N5-O6-C7 -122°; N5-O6-C7-F8 60° | 0.85
- 3: C1-C2-C3-C4 119°; C2-C3-C4-N5 64°; C3-C4-N5-O6 75°; C4-N5-O6-C7 -134°; N5-O6-C7-F8 -60° | 1.19
- 4: C1-C2-C3-C4 119°; C2-C3-C4-N5 64°; C3-C4-N5-O6 70°; C4-N5-O6-C7 -136°; N5-O6-C7-F8 62° | 1.28
- 5: C1-C2-C3-C4 -111°; C2-C3-C4-N5 -55°; C3-C4-N5-O6 -40°; C4-N5-O6-C7 -121°; N5-O6-C7-F8 -62° | 1.58

### C=CC[C@@H](Nc1ccccc1)C(=O)O

- 1: C1-C2-C3-C4 7°; C2-C3-C4-N5 66°; C3-C4-N5-C6 -148°; C4-N5-C6-C7 -31°; C3-C4-C12-O13 72° | 0.00
- 2: C1-C2-C3-C4 112°; C2-C3-C4-N5 -59°; C3-C4-N5-C6 -180°; C4-N5-C6-C7 -162°; C3-C4-C12-O13 85° | 0.44
- 3: C1-C2-C3-C4 117°; C2-C3-C4-N5 178°; C3-C4-N5-C6 -179°; C4-N5-C6-C7 21°; C3-C4-C12-O13 -74° | 0.86
- 4: C1-C2-C3-C4 122°; C2-C3-C4-N5 66°; C3-C4-N5-C6 -168°; C4-N5-C6-C7 41°; C3-C4-C12-O13 -94° | 1.22
- 5: C1-C2-C3-C4 -108°; C2-C3-C4-N5 -60°; C3-C4-N5-C6 -149°; C4-N5-C6-C7 -28°; C3-C4-C12-O13 70° | 1.38

### C=CC[C@@H](Nc1cccs1)C(=O)O

- 1: C1-C2-C3-C4 -118°; C2-C3-C4-N5 -65°; C3-C4-N5-C6 -89°; C4-N5-C6-C7 14°; C3-C4-C11-O12 -125° | 0.00
- 2: C1-C2-C3-C4 9°; C2-C3-C4-N5 66°; C3-C4-N5-C6 -154°; C4-N5-C6-C7 -23°; C3-C4-C11-O12 76° | 0.51
- 3: C1-C2-C3-C4 114°; C2-C3-C4-N5 -55°; C3-C4-N5-C6 -133°; C4-N5-C6-C7 -37°; C3-C4-C11-O12 59° | 0.64
- 4: C1-C2-C3-C4 120°; C2-C3-C4-N5 59°; C3-C4-N5-C6 -110°; C4-N5-C6-C7 29°; C3-C4-C11-O12 -115°; hydrogen bond N5-H···O12 2.15 Å | 0.79
- 5: C1-C2-C3-C4 -109°; C2-C3-C4-N5 61°; C3-C4-N5-C6 50°; C4-N5-C6-C7 38°; C3-C4-C11-O12 26° | 1.49

### C=CCN[C@@H](C(=O)O)C(F)(F)F

- 1: C1-C2-C3-N4 -121°; C2-C3-N4-C5 72°; C3-N4-C5-C6 72°; N4-C5-C6-O7 28°; C5-C6-O8-H20 -178° | 0.00
- 2: C1-C2-C3-N4 115°; C2-C3-N4-C5 -57°; C3-N4-C5-C6 84°; N4-C5-C6-O7 30°; C5-C6-O8-H20 -179° | 0.49
- 3: C1-C2-C3-N4 121°; C2-C3-N4-C5 179°; C3-N4-C5-C6 70°; N4-C5-C6-O7 29°; C5-C6-O8-H20 -179° | 0.55
- 4: C1-C2-C3-N4 121°; C2-C3-N4-C5 -68°; C3-N4-C5-C6 143°; N4-C5-C6-O7 168°; C5-C6-O8-H20 4°; hydrogen bond O8-H···N4 1.90 Å | 1.14
- 5: C1-C2-C3-N4 124°; C2-C3-N4-C5 -66°; C3-N4-C5-C6 176°; N4-C5-C6-O7 44°; C5-C6-O8-H20 -178° | 1.28